A distorted molecule, calculated positions (Å) and forces (eV/Å, ±0.009). Atoms in the order of the SMILES, hydrogens last

O=C(O)N(C(=O)O)c1ccc(Cl)cc1:

Energy above the relaxed shape: 1.942 eV

atom,x (Å),y (Å),z (Å),Fx (eV/Å),Fy (eV/Å),Fz (eV/Å)
O1,1.374,1.157,2.041,0.671,0.666,2.964
C2,1.741,1.377,0.925,0.144,0.292,3.485
O3,2.768,2.142,0.613,-0.067,-0.078,-0.654
N4,0.972,0.746,0.080,3.937,2.385,-11.535
C5,1.400,0.993,-1.487,-0.235,-0.101,1.837
O6,2.331,1.684,-1.860,-0.843,-0.607,0.590
O7,0.606,0.342,-2.338,0.100,0.130,0.892
C8,-0.078,-0.052,0.147,-2.925,-2.087,2.330
C9,0.119,-1.411,0.339,-0.414,-0.412,-0.011
C10,-0.961,-2.224,0.656,0.093,-0.105,-0.178
C11,-2.222,-1.656,0.781,-0.005,0.021,0.012
Cl12,-3.569,-2.665,1.172,-0.002,-0.001,0.020
C13,-2.422,-0.294,0.598,-0.084,0.082,-0.180
C14,-1.337,0.512,0.280,-0.523,-0.286,-0.020
H15,2.867,2.170,-0.365,0.057,0.052,0.282
H16,0.938,0.552,-3.219,0.027,0.015,-0.058
H17,1.110,-1.828,0.244,0.046,0.036,0.102
H18,-0.829,-3.285,0.809,-0.021,-0.001,0.006
H19,-3.411,0.125,0.706,-0.004,-0.021,0.007
H20,-1.468,1.575,0.139,0.051,0.019,0.107